# Calculated reaction enthalpies from bond strengths (gas phase, 298.15 K, bond dissociation enthalpies in kcal/mol, ±0.5 kcal/mol)

Cc1nc(C(C)C)co1 + ammonia (N) → CC(C)N + Cc1ncco1
Broken: C-C in Cc1nc(C(C)C)co1 109.3, N-H in ammonia (N) 107.2
Formed: C-N in CC(C)N 85.9, C-H in Cc1ncco1 119.0
ΔH = 216.5 - 204.9 = 11.6 kcal/mol

Cc1nc(C=O)co1 + ammonia (N) → Cc1nc(N)co1 + formaldehyde (C=O)
Broken: C-C in Cc1nc(C=O)co1 104.7, N-H in ammonia (N) 107.2
Formed: C-N in Cc1nc(N)co1 109.8, C-H in formaldehyde (C=O) 88.1
ΔH = 211.9 - 197.9 = 14.0 kcal/mol

Cc1nc(CO)co1 + ammonia (N) → Cc1nc(CN)co1 + water (O)
Broken: C-O in Cc1nc(CO)co1 82.5, N-H in ammonia (N) 107.2
Formed: C-N in Cc1nc(CN)co1 74.5, O-H in water (O) 118.6
ΔH = 189.7 - 193.1 = -3.4 kcal/mol